Reaction thermochemistry, calculated (isolated molecules, 298.15 K, machine-learned potential, ±4 kJ/mol)

reaction	reaction enthalpy (kJ/mol)
CSc1cccc(NC(=O)CN(C)C)c1 + O → CN(C)CC(=O)O + CSc1cccc(N)c1	29.0
CSc1cccc(NC(=O)CN(C)C)c1 + ClCl → CSc1cc(NC(=O)CN(C)C)ccc1Cl + Cl	-112.7